Computed geometry and vibrations of C=C[C@]1(C(=O)OC)C[C@H]2OC[C@H](CCNO)C[C@H]21, C13H21NO4 (isolated molecules, Å, at the energy minimum)

39
C=C[C@]1(C(=O)OC)C[C@H]2OC[C@H](CCNO)C[C@H]21
C -2.085 -1.067 1.013
H -1.483 0.764 1.980
H -0.234 3.716 -3.531
H 1.221 -0.095 -3.548
C 1.202 -1.181 0.024
N -3.273 -0.905 3.143
H -3.387 -2.534 1.884
O 0.819 -1.579 1.315
C 0.176 -0.565 2.069
H -2.916 -0.588 0.492
H -1.837 -2.402 2.705
C 2.927 -1.147 -2.960
H 0.874 0.251 2.293
H 0.105 1.526 0.383
C 1.903 -0.326 -2.738
C -2.628 -1.827 2.214
H -0.389 -0.789 -1.515
H -1.358 1.122 -0.497
H 1.417 -2.101 -0.513
H 2.345 0.619 0.565
H 3.076 -1.583 -3.937
C 2.337 -0.162 -0.192
H -0.097 -1.037 3.011
O -3.670 -1.678 4.292
C -1.037 -0.001 1.338
H -1.653 -1.800 0.330
C 0.260 -0.276 -0.807
H 0.207 4.087 -1.839
C 0.518 3.598 -2.759
H 3.348 -0.538 -0.322
H 1.469 4.015 -3.080
C 1.527 1.834 -1.608
H -2.560 -0.293 3.527
O 0.638 2.186 -2.553
O 2.173 2.630 -0.977
C 1.566 0.336 -1.432
H 3.639 -1.407 -2.190
C -0.532 0.694 0.071
H -4.610 -1.495 4.350

Harmonic vibrations (cm^-1): 28, 48, 48, 61, 73, 87, 106, 122, 154, 160, 169, 188, 246, 270, 279, 304, 317, 328, 336, 351, 379, 419, 422, 459, 511, 547, 581, 588, 638, 690, 718, 781, 789, 810, 833, 875, 893, 906, 926, 940, 956, 973, 976, 986, 1004, 1009, 1027, 1048, 1058, 1073, 1091, 1110, 1124, 1141, 1156, 1168, 1179, 1185, 1199, 1221, 1228, 1242, 1253, 1281, 1285, 1302, 1312, 1314, 1319, 1334, 1345, 1371, 1378, 1387, 1394, 1398, 1421, 1426, 1450, 1478, 1480, 1494, 1496, 1499, 1506, 1508, 1517, 1536, 1688, 1789, 2997, 3020, 3023, 3035, 3041, 3064, 3074, 3090, 3092, 3094, 3096, 3099, 3106, 3147, 3149, 3155, 3165, 3178, 3246, 3481, 3839
Zero-point energy: 211.1 kcal/mol
Entropy at 298.15 K (vibrations below 60 cm^-1 counted as 60): 583.5 J/(mol K)
Rotational constants (GHz): 0.787, 0.211, 0.188